Calculated reaction enthalpies from bond strengths (gas phase, 298.15 K, bond dissociation enthalpies in kJ/mol, ±1.7 kJ/mol)

OC(O)Cl + N -> NC(O)Cl + O: ΔH -9.5 kJ/mol
  broken: C-O in OC(O)Cl 415.3, N-H in N 448.6
  formed: C-N in NC(O)Cl 377.0, O-H in O 496.4